A distorted molecule: calculated forces (eV/Å, ±0.009) and positions (Å); atoms in the order of the SMILES, hydrogens last

# C#CCCC(=O)OC(=O)CBr

Energy above the relaxed shape: 1.224 eV

18
forces, positions
C 0.003 -0.006 0.016 1.784 -1.961 3.512
C 0.002 0.002 -0.024 1.695 -1.442 2.429
C 0.002 0.000 0.013 1.550 -0.797 1.127
C 0.038 0.010 0.027 0.201 -0.099 1.008
C -0.360 0.139 0.120 0.044 0.582 -0.317
O 0.095 -0.008 -0.065 0.836 0.588 -1.215
O 0.962 -0.967 1.000 -1.148 1.261 -0.361
C 8.824 -16.158 -0.152 -1.670 1.695 -1.564
O -9.859 17.725 -0.672 -2.181 2.611 -1.596
C 0.322 -0.638 -0.180 -1.552 0.781 -2.755
Br -0.002 -0.036 -0.036 -2.049 -1.038 -2.318
H 0.002 -0.007 0.011 1.874 -2.423 4.463
H 0.001 0.002 0.004 2.352 -0.075 0.980
H -0.003 -0.005 0.000 1.651 -1.537 0.334
H -0.001 -0.009 -0.008 -0.623 -0.805 1.117
H 0.011 -0.021 -0.026 0.068 0.648 1.792
H -0.020 0.000 0.009 -2.235 1.136 -3.516
H -0.017 -0.025 -0.037 -0.530 0.750 -3.115